Computed isomers of C20H34N4 (isolated molecules, 298.15 K, machine-learned potential, ±1.4 kJ/mol):

| isomer | relative enthalpy (kJ/mol) |
| --- | --- |
| C=C[C@@H]1CCC[C@@H]2CCN(C=C)[C@]21CN[C@@H]1CN[C@@H]2CNCC[C@@H]21 | 5.3 |
| C=C[C@@H]1CCC[C@@H]2CCN(C=C)[C@]21CN[C@H]1CN[C@H]2CNCC[C@@H]21 | 21.2 |
| C=C[C@@H]1CCC[C@@H]2CCN(C=C)[C@]21CN[C@H]1CN[C@H]2CNCC[C@H]21 | 12.5 |
| C=C[C@@H]1CCC[C@@H]2CCN(C=C)[C@]21CN[C@H]1CN[C@@H]2CNCC[C@H]12 | 0.0 |